Bond dissociation enthalpies, computed (isolated molecules, 298.15 K, some bonds left out, ±0.5 kcal/mol):

CC#CC(O)CB(O)O

bond  radicals formed           bond dissociation enthalpy (kcal/mol)
B-O   CC#CC(O)C[B]O + [OH]      150.8
C-C   [CH3] + [C]#CC(O)CB(O)O   126.3
C-C   [C]#CC + O[CH]CB(O)O      119.5
O-H   CC#CC(O)CB([O])O + [H]    115.2
C-B   [CH2]C(O)C#CC + O[B]O     108.2
O-H   CC#CC([O])CB(O)O + [H]    108.1
C-H   CC#CC(O)[CH]B(O)O + [H]   96.9
C-H   [CH2]C#CC(O)CB(O)O + [H]  91.4
C-O   CC#C[CH]CB(O)O + [OH]     83.5
C-H   CC#C[C](O)CB(O)O + [H]    83.5
C-C   CC#C[CH]O + [CH2]B(O)O    74.0

CC(CC(N)=O)N(C)C

bond  radicals formed             bond dissociation enthalpy (kcal/mol)
N-H   CC(CC([NH])=O)N(C)C + [H]   113.7
C-H   [CH2]C(CC(N)=O)N(C)C + [H]  102.0
C-N   CC(C[C]=O)N(C)C + [NH2]     101.0
C-H   CC([CH]C(N)=O)N(C)C + [H]   95.2
C-H   [CH2]N(C)C(C)CC(N)=O + [H]  92.6
C-H   C[C](CC(N)=O)N(C)C + [H]    91.8
C-C   [CH2]C(C)N(C)C + N[C]=O     89.7
C-C   [CH3] + CN(C)[CH]CC(N)=O    81.3
C-C   C[CH]N(C)C + [CH2]C(N)=O    79.9
C-N   C[CH]CC(N)=O + C[N]C        79.7
C-N   C[N]C(C)CC(N)=O + [CH3]     77.4

OOCC(O)CC1CC1

bond  radicals formed          bond dissociation enthalpy (kcal/mol)
C-H   OOCC(O)CC1[CH]C1 + [H]   109.0
C-H   OOCC(O)C[C]1CC1 + [H]    106.3
O-H   [O]C(COO)CC1CC1 + [H]    106.3
C-C   [CH2]C(O)COO + [CH]1CC1  99.1
C-H   OOCC(O)[CH]C1CC1 + [H]   99.1
C-O   OOC[CH]CC1CC1 + [OH]     96.7
C-H   OOC[C](O)CC1CC1 + [H]    94.4
O-H   [O]OCC(O)CC1CC1 + [H]    86.1
C-C   O[CH]COO + [CH2]C1CC1    83.7
C-O   [O]O + [CH2]C(O)CC1CC1   71.7
O-O   [OH] + [O]CC(O)CC1CC1    43.9

O=C(O)c1cocc1O

bond  radicals formed         bond dissociation enthalpy (kcal/mol)
C-H   O=C(O)c1co[c]c1O + [H]  122.5
C-H   O=C(O)c1[c]occ1O + [H]  120.0
C-O   O=C(O)c1[c]coc1 + [OH]  119.2
C-C   O=[C]O + Oc1[c]coc1     119.1
O-H   [O]C(=O)c1cocc1O + [H]  113.5
C-O   O=[C]c1cocc1O + [OH]    111.3
O-H   [O]c1cocc1C(=O)O + [H]  86.4

NS(=O)(=O)CF

bond  radicals formed        bond dissociation enthalpy (kcal/mol)
N-H   [NH]S(=O)(=O)CF + [H]  108.9
C-F   [CH2]S(N)(=O)=O + [F]  108.8
C-H   NS(=O)(=O)[CH]F + [H]  100.8
N-S   [NH2] + O=[S](=O)CF    79.1
C-S   N[S](=O)=O + [CH2]F    70.5

C=Cc1cnc(C)nc1

bond  radicals formed           bond dissociation enthalpy (kcal/mol)
C-C   [CH]=C + Cc1nc[c]cn1      117.5
C-H   [CH]=Cc1cnc(C)nc1 + [H]   111.1
C-H   C=Cc1[c]nc(C)nc1 + [H]    106.1
C-H   C=[C]c1cnc(C)nc1 + [H]    103.7
C-C   C=Cc1cn[c]nc1 + [CH3]     103.1
C-H   [CH2]c1ncc(C=C)cn1 + [H]  91.0